**Enthalpies of isomers (calculated, isolated molecules, 298.15 K)**

C16H19N3O (±4 kJ/mol)

isomer: ΔH relative to the lowest isomer listed (kJ/mol)
N#Cc1cncc(C(=O)[C@H]2CC[C@@H]3CCCC[C@H]3C2)n1: 0
C=C[C@H]1CCC[C@@H](C(=O)Nc2cccc3c[nH]nc23)C1: 8
CCc1cc(O[C@H]2CCc3ccccc3C2)nnc1N: 21
O=C(Nc1ccc2nnccc2c1)C1CCCCCC1: 24
C[C@]1(NCc2cccc3nccnc23)CCC[C@H]1C=O: 26
CCN(C)c1ccncc1Nc1cccc(C(C)=O)c1: 27
CCc1cc(CCCc2ccnnc2)nc(C(C)=O)c1: 57
Cc1ccccc1O[C@H](C#Cc1ncn[nH]1)CC(C)C: 184

C9H9FO (±0.9 kJ/mol)

FC/C=C/Oc1ccccc1: 0
FC/C=C\Oc1ccccc1: 1

C18H31NO (±4 kJ/mol)

CC[C@]12CCC[C@H]1CC[C@@]2(CC1CCCCC1)C(N)=O: 0
COC1CCN(/C=C/[C@H]2CC[C@@H]3CCCC[C@H]3C2)CC1: 145
C=C[C@H]1CC[C@H]2[C@@H]([C@H](O)N3CCCCC3)CCCC[C@H]21: 171

C5H13N3O3S (±0.9 kJ/mol)

NS(=O)(=O)[C@H]1CCNC[C@H]1NO: 0
NS(=O)(=O)[C@H]1CCNC[C@@H]1NO: 2

C9H10N4 (±2 kJ/mol)

Nc1ccc(-c2cc(N)n[nH]2)cc1: 0
CN(c1ncccn1)c1ccc[nH]1: 24
c1ccc(NCc2nnc[nH]2)cc1: 44
NCc1cc(-c2ccncc2)[nH]n1: 52
c1nc2c(c3nn[nH]c13)CCCC2: 53
C[C@H](c1cncnc1)c1ccn[nH]1: 60
c1ccn(CNc2cncnc2)c1: 78
Cc1cnc2c(CN)nncc2c1: 79
CN(C)c1nnc2ccccc2n1: 87
C[C@H](c1c[nH]cn1)c1cccnn1: 88
CN(C)c1cc2ccncc2nn1: 122
Cc1nncc2c1CCCN2C#N: 123

C7H10O3 (±0.8 kJ/mol)

O=C[C@H]1CCC[C@@H]1C(=O)O: 0
O=C[C@H]1CCC[C@H]1C(=O)O: 6

C13H19ClN4O2S (±4 kJ/mol)

C=C(Cl)N(c1c(O)cc(SC)nc1N)C(C)(C)CC(N)=O: 0
O=S(=O)(NC[C@H]1C[C@H]2C[C@@H](Cl)CCC[C@H]12)c1ccnnn1: 312

C8H10F3N (±0.9 kJ/mol)

N#C[C@H]1CCC[C@H](C(F)(F)F)C1: 0
N#C[C@H]1CCC[C@@H](C(F)(F)F)C1: 2